**Enthalpies of isomers, calculated (gas phase, 298.15 K)**

C8H15NO3 (±0.01 eV):

isomer	enthalpy above the lowest of these (eV)
CCC/C(=N/CCC(=O)O)OC	0.183
CCC/C(=N\CCC(=O)O)OC	0.000

C6H10ClF3N2O2 (±0.01 eV):

isomer	enthalpy above the lowest of these (eV)
ON[C@@H]1C[C@@H](Cl)[C@@H](C(F)F)[C@@]1(F)NO	0.113
ON[C@@H]1C[C@@H](Cl)[C@@H](C(F)F)[C@]1(F)NO	0.084
ON[C@@H]1C[C@@H](Cl)[C@H](C(F)F)[C@@]1(F)NO	0.048
ON[C@@H]1C[C@@H](Cl)[C@H](C(F)F)[C@]1(F)NO	0.000

C9H16F2Si (±0.02 eV):

isomer	enthalpy above the lowest of these (eV)
C[Si](C)(C)/C(=C/C(F)F)C1CC1	1.051
C[Si](C)(C)[C@@H]1CCC=C1C(F)F	0.000

C9H15NO2 (±0.02 eV):

isomer	enthalpy above the lowest of these (eV)
C=CO[C@@H](/C=C\CN)CC(C)=O	0.922
C=CO[C@@H](/C=C/C(C)C)C(N)=O	0.090
C=CO[C@@H](/C=C/C(N)=O)C(C)C	0.000

C14H17N (±0.011 eV):

isomer	enthalpy above the lowest of these (eV)
CC(C)[C@H]1C=C[C@H](c2ccncc2)C=C1	0.008
CC(C)[C@H]1C=C[C@@H](c2ccncc2)C=C1	0.000

C8H11NO (±0.009 eV):

isomer	enthalpy above the lowest of these (eV)
CC(=O)/C=C\C=N/C1CC1	0.326
CC(=O)/C=C/C=N\C1CC1	0.177
CC(=O)/C=C\C=N\C1CC1	0.098
CC(=O)/C=C/C=N/C1CC1	0.000

C12H15N3O3S (±0.013 eV):

isomer	enthalpy above the lowest of these (eV)
CO[C@@H]1CCC[C@H](Sc2cn(C#C[N+](=O)[O-])cn2)C1	0.002
CO[C@@H]1CCC[C@@H](Sc2cn(C#C[N+](=O)[O-])cn2)C1	0.000

C6H5NO2 (±0.018 eV):

isomer	enthalpy above the lowest of these (eV)
C#Cc1cc(CO)on1	3.210
CC#Cc1cc(O)no1	2.700
C#Cc1nc(CO)co1	2.181
C=Cc1cc(C=O)on1	2.028
O=Cn1ccc(=O)cc1	0.000